Bonds broken and formed (calculated, gas phase, 298.15 K, bond dissociation enthalpies in kcal/mol, from a machine-learned potential, ±0.7 kcal/mol):

Cc1ccc(C(=C=O)Cc2ccncc2)cc1 + Br (hydrogen bromide) → BrCc1ccncc1 + Cc1ccc(C=C=O)cc1; broken C-C in Cc1ccc(C(=C=O)Cc2ccncc2)cc1 72.5, Br-H in Br (hydrogen bromide) 87.2; formed C-Br in BrCc1ccncc1 58.4, C-H in Cc1ccc(C=C=O)cc1 95.2; ΔH 159.7 - 153.6 = 6.1 kcal/mol